Bond dissociation enthalpies, calculated (gas phase, 298.15 K, some bonds left out, machine-learned potential, ±2 kJ/mol)

**CNc1cccc([Si](C)(C)CC(C)(C)C)n1**

| bond | radicals formed | bond dissociation enthalpy (kJ/mol) |
| --- | --- | --- |
| C-H | CNc1cc[c]c([Si](C)(C)CC(C)(C)C)n1 + [H] | 473.5 |
| C-H | CNc1[c]ccc([Si](C)(C)CC(C)(C)C)n1 + [H] | 468.9 |
| C-H | CNc1c[c]cc([Si](C)(C)CC(C)(C)C)n1 + [H] | 464.4 |
| C-H | [CH2]C(C)(C)C[Si](C)(C)c1cccc(NC)n1 + [H] | 425.4 |
| C-N | C[NH] + CC(C)(C)C[Si](C)(C)c1ccc[c]n1 | 423.2 |
| C-H | [CH2][Si](C)(CC(C)(C)C)c1cccc(NC)n1 + [H] | 422.2 |
| C-Si | CNc1ccc[c]n1 + C[Si](C)CC(C)(C)C | 406.0 |
| C-H | CNc1cccc([Si](C)(C)[CH]C(C)(C)C)n1 + [H] | 404.3 |
| N-H | C[N]c1cccc([Si](C)(C)CC(C)(C)C)n1 + [H] | 385.6 |
| C-H | [CH2]Nc1cccc([Si](C)(C)CC(C)(C)C)n1 + [H] | 383.3 |
| C-Si | CNc1cccc([Si](C)CC(C)(C)C)n1 + [CH3] | 380.1 |
| C-Si | CNc1cccc([Si](C)C)n1 + [CH2]C(C)(C)C | 370.6 |
| C-C | CNc1cccc([Si](C)(C)C[C](C)C)n1 + [CH3] | 351.1 |
| C-C | [CH2][Si](C)(C)c1cccc(NC)n1 + C[C](C)C | 348.4 |
| C-N | [CH3] + CC(C)(C)C[Si](C)(C)c1cccc([NH])n1 | 319.9 |

**CNc1cccc2ncccc12**

| bond | radicals formed | bond dissociation enthalpy (kJ/mol) |
| --- | --- | --- |
| C-H | CNc1cc[c]c2ncccc12 + [H] | 484.1 |
| C-H | CNc1cccc2nc[c]cc12 + [H] | 474.0 |
| C-H | CNc1[c]ccc2ncccc12 + [H] | 472.8 |
| C-H | CNc1c[c]cc2ncccc12 + [H] | 469.8 |
| C-H | CNc1cccc2ncc[c]c12 + [H] | 461.0 |
| C-H | CNc1cccc2n[c]ccc12 + [H] | 443.3 |
| C-N | C[NH] + [c]1cccc2ncccc12 | 419.6 |
| C-H | [CH2]Nc1cccc2ncccc12 + [H] | 384.8 |
| N-H | C[N]c1cccc2ncccc12 + [H] | 355.6 |
| C-N | [CH3] + [NH]c1cccc2ncccc12 | 284.6 |

**CNc1ccccc1C**

| bond | radicals formed | bond dissociation enthalpy (kJ/mol) |
| --- | --- | --- |
| C-H | CNc1cc[c]cc1C + [H] | 474.9 |
| C-H | CNc1c[c]ccc1C + [H] | 470.5 |
| C-H | CNc1[c]cccc1C + [H] | 470.3 |
| C-H | CNc1ccc[c]c1C + [H] | 469.5 |
| C-C | CNc1[c]cccc1 + [CH3] | 433.6 |
| C-N | C[NH] + Cc1[c]cccc1 | 421.2 |
| C-H | [CH2]Nc1ccccc1C + [H] | 383.3 |
| C-H | [CH2]c1ccccc1NC + [H] | 373.1 |
| N-H | C[N]c1ccccc1C + [H] | 367.4 |
| C-N | [CH3] + Cc1ccccc1[NH] | 297.3 |

**CNc1ccccc1CNc1cc(C(F)(F)NC)c(O)nn1**

| bond | radicals formed | bond dissociation enthalpy (kJ/mol) |
| --- | --- | --- |
| C-O | CNc1ccccc1CNc1cc(C(F)(F)NC)[c]nn1 + [OH] | 478.2 |
| C-H | CNc1cc[c]cc1CNc1cc(C(F)(F)NC)c(O)nn1 + [H] | 476.0 |
| C-H | CNc1ccccc1CNc1[c]c(C(F)(F)NC)c(O)nn1 + [H] | 472.9 |
| C-H | CNc1[c]cccc1CNc1cc(C(F)(F)NC)c(O)nn1 + [H] | 471.1 |
| C-H | CNc1ccc[c]c1CNc1cc(C(F)(F)NC)c(O)nn1 + [H] | 470.1 |
| C-H | CNc1c[c]ccc1CNc1cc(C(F)(F)NC)c(O)nn1 + [H] | 470.0 |
| C-F | CN[C](F)c1cc(NCc2ccccc2NC)nnc1O + [F] | 438.6 |
| C-N | CNc1ccccc1C[NH] + CNC(F)(F)c1c[c]nnc1O | 435.9 |
| C-C | CNc1ccccc1CNc1c[c]c(O)nn1 + CN[C](F)F | 431.7 |
| C-N | C[NH] + CNC(F)(F)c1cc(NCc2[c]cccc2)nnc1O | 431.4 |
| N-H | C[N]C(F)(F)c1cc(NCc2ccccc2NC)nnc1O + [H] | 429.5 |
| C-H | [CH2]NC(F)(F)c1cc(NCc2ccccc2NC)nnc1O + [H] | 401.0 |
| N-H | CNc1ccccc1C[N]c1cc(C(F)(F)NC)c(O)nn1 + [H] | 385.6 |
| C-H | [CH2]Nc1ccccc1CNc1cc(C(F)(F)NC)c(O)nn1 + [H] | 383.1 |
| C-N | CNc1ccccc1CNc1cc([C](F)F)c(O)nn1 + C[NH] | 372.8 |
| N-H | C[N]c1ccccc1CNc1cc(C(F)(F)NC)c(O)nn1 + [H] | 372.8 |
| C-N | CNc1ccccc1CNc1cc(C([NH])(F)F)c(O)nn1 + [CH3] | 371.1 |
| O-H | CNc1ccccc1CNc1cc(C(F)(F)NC)c([O])nn1 + [H] | 370.9 |
| C-H | CNc1ccccc1[CH]Nc1cc(C(F)(F)NC)c(O)nn1 + [H] | 348.8 |
| C-N | [CH3] + CNC(F)(F)c1cc(NCc2ccccc2[NH])nnc1O | 303.3 |
| C-N | [CH2]c1ccccc1NC + CNC(F)(F)c1cc([NH])nnc1O | 278.4 |

**CNc1ccccc1Cl**

| bond | radicals formed | bond dissociation enthalpy (kJ/mol) |
| --- | --- | --- |
| C-H | CNc1cc[c]cc1Cl + [H] | 476.7 |
| C-H | CNc1ccc[c]c1Cl + [H] | 476.5 |
| C-H | CNc1c[c]ccc1Cl + [H] | 472.0 |
| C-H | CNc1[c]cccc1Cl + [H] | 471.8 |
| C-N | C[NH] + Clc1[c]cccc1 | 433.6 |
| C-Cl | CNc1[c]cccc1 + [Cl] | 411.7 |
| C-H | [CH2]Nc1ccccc1Cl + [H] | 383.3 |
| N-H | C[N]c1ccccc1Cl + [H] | 382.8 |
| C-N | [CH3] + [NH]c1ccccc1Cl | 305.2 |

**CNc1ccccc1F**

| bond | radicals formed | bond dissociation enthalpy (kJ/mol) |
| --- | --- | --- |
| C-F | CNc1[c]cccc1 + [F] | 529.0 |
| C-H | CNc1ccc[c]c1F + [H] | 480.5 |
| C-H | CNc1cc[c]cc1F + [H] | 476.7 |
| C-H | CNc1[c]cccc1F + [H] | 473.2 |
| C-H | CNc1c[c]ccc1F + [H] | 473.1 |
| C-N | C[NH] + Fc1[c]cccc1 | 429.8 |
| C-H | [CH2]Nc1ccccc1F + [H] | 382.8 |
| N-H | C[N]c1ccccc1F + [H] | 381.5 |
| C-N | [CH3] + [NH]c1ccccc1F | 301.5 |

**CNc1ccccc1NCc1onnc1OC(=O)C1(O)CS1**

| bond | radicals formed | bond dissociation enthalpy (kJ/mol) |
| --- | --- | --- |
| C-H | CNc1cc[c]cc1NCc1onnc1OC(=O)C1(O)CS1 + [H] | 475.7 |
| C-H | CNc1ccc[c]c1NCc1onnc1OC(=O)C1(O)CS1 + [H] | 472.5 |
| C-H | CNc1c[c]ccc1NCc1onnc1OC(=O)C1(O)CS1 + [H] | 472.0 |
| C-H | CNc1[c]cccc1NCc1onnc1OC(=O)C1(O)CS1 + [H] | 471.9 |
| C-O | CNc1ccccc1NCc1[c]nno1 + [O]C(=O)C1(O)CS1 | 438.2 |
| C-N | CNc1[c]cccc1 + [NH]Cc1onnc1OC(=O)C1(O)CS1 | 437.2 |
| C-N | C[NH] + O=C(Oc1nnoc1CNc1[c]cccc1)C1(O)CS1 | 420.2 |
| C-H | CNc1ccccc1NCc1onnc1OC(=O)C1(O)[CH]S1 + [H] | 414.9 |
| C-C | CNc1ccccc1NCc1onnc1O[C]=O + O[C]1CS1 | 405.4 |
| C-O | CNc1ccccc1NCc1onnc1OC(=O)[C]1CS1 + [OH] | 386.9 |
| C-H | [CH2]Nc1ccccc1NCc1onnc1OC(=O)C1(O)CS1 + [H] | 386.6 |
| N-H | C[N]c1ccccc1NCc1onnc1OC(=O)C1(O)CS1 + [H] | 349.9 |
| N-H | CNc1ccccc1[N]Cc1onnc1OC(=O)C1(O)CS1 + [H] | 345.8 |
| C-H | CNc1ccccc1N[CH]c1onnc1OC(=O)C1(O)CS1 + [H] | 329.3 |
| C-N | [CH3] + [NH]c1ccccc1NCc1onnc1OC(=O)C1(O)CS1 | 273.2 |
| C-N | CNc1ccccc1[NH] + [CH2]c1onnc1OC(=O)C1(O)CS1 | 229.0 |